## Computed isomers of C5H8O3S (isolated molecules, 298.15 K, from a machine-learned potential, ±0.4 kcal/mol)

| isomer | relative enthalpy (kcal/mol) |
| --- | --- |
| CC(=O)CC(=O)OCS | 0.0 |
| CC(=O)COC(=O)CS | 1.8 |
| CSCOC(=O)CC=O | 9.6 |
| C=COC(=O)C[S@](C)=O | 32.2 |